Calculated conformers (gas phase, atoms numbered as in the SMILES, hydrogens last, from a machine-learned potential, ±0.004 eV):

C=Cc1cc(CCl)on1:

| conformer | shape | energy above the lowest (eV) |
| --- | --- | --- |
| 1 | C1-C2-C3-C4 0°; C4-C5-C6-Cl7 1° | 0.000 |
| 2 | C1-C2-C3-C4 170°; C4-C5-C6-Cl7 -1° | 0.072 |

15
C=Cc1cc(CCl)on1 conformer 1, 0.000 eV
C 0.855 -1.297 -2.519
C -0.178 -1.519 -1.705
C -0.428 -0.752 -0.492
C 0.318 0.326 0.073
C -0.377 0.639 1.187
C -0.211 1.639 2.274
Cl 1.216 2.655 1.997
O -1.453 -0.158 1.314
N -1.479 -1.044 0.239
H 1.579 -0.519 -2.320
H 0.998 -1.893 -3.408
H -0.896 -2.299 -1.916
H 1.218 0.788 -0.286
H -1.078 2.291 2.328
H -0.082 1.142 3.232

15
C=Cc1cc(CCl)on1 conformer 2, 0.072 eV
C -0.077 -2.091 2.470
C -0.719 -1.368 1.550
C -0.063 -0.436 0.633
C -0.650 0.207 -0.496
C 0.362 0.943 -1.006
C 0.508 1.856 -2.170
Cl -1.009 1.970 -3.081
O 1.474 0.782 -0.268
N 1.197 -0.096 0.778
H 0.995 -2.022 2.585
H -0.619 -2.761 3.120
H -1.791 -1.455 1.438
H -1.655 0.124 -0.865
H 0.774 2.857 -1.842
H 1.275 1.489 -2.847

CN(CCC(=O)O)C(=O)Cc1ccc(Cl)cc1:

| conformer | shape | energy above the lowest (eV) |
| --- | --- | --- |
| 1 | C1-N2-C3-C4 108°; N2-C3-C4-C5 -64°; C3-C4-C5-O6 -24°; C4-C5-O7-H25 178°; C1-N2-C8-O9 179° | 0.000 |
| 2 | C1-N2-C3-C4 -116°; N2-C3-C4-C5 67°; C3-C4-C5-O6 13°; C4-C5-O7-H25 -178°; C1-N2-C8-O9 -171° | 0.000 |
| 3 | C1-N2-C3-C4 -70°; N2-C3-C4-C5 -69°; C3-C4-C5-O6 -34°; C4-C5-O7-H25 178°; C1-N2-C8-O9 4° | 0.043 |
| 4 | C1-N2-C3-C4 -101°; N2-C3-C4-C5 175°; C3-C4-C5-O6 -7°; C4-C5-O7-H25 180°; C1-N2-C8-O9 180° | 0.080 |